**Isomers (computed, isolated molecules, 298.15 K)**

**C7H10ClNO (±0.02 eV)**

| isomer | ΔH relative to the lowest isomer listed (eV) |
| --- | --- |
| N[C@H](CCl)Cc1ccco1 | 0.000 |
| NC(=O)/C=C\[C@H]1C[C@@H]1CCl | 0.166 |
| CC(=O)N/C=C(\Cl)C1CC1 | 0.170 |
| N#C[C@](O)(CCCl)C1CC1 | 0.611 |
| N#C[C@](O)(CCl)CC1CC1 | 0.660 |

**C9H12O3 (±0.01 eV)**

| isomer | ΔH relative to the lowest isomer listed (eV) |
| --- | --- |
| COC/C=C(\O)Cc1ccco1 | 0.000 |
| COC/C=C(/O)Cc1ccco1 | 0.179 |

**C9H9N5O5 (±0.013 eV)**

| isomer | ΔH relative to the lowest isomer listed (eV) |
| --- | --- |
| O=Cn1cccc1OCN(O)c1noc(/C=N/O)n1 | 0.000 |
| O=Cn1cccc1OCN(O)c1noc(/C=N\O)n1 | 0.183 |

**C10H18FN5O2S (±0.013 eV)**

| isomer | ΔH relative to the lowest isomer listed (eV) |
| --- | --- |
| C[C@H]1C[C@H](S(N)(=O)=O)[C@@H](F)[C@@H]1CCCn1cnnn1 | 0.000 |
| C[C@H]1C[C@H](S(N)(=O)=O)[C@@H](F)[C@H]1CCCn1cnnn1 | 0.010 |
| C[C@H]1C[C@@H](S(N)(=O)=O)[C@H](F)[C@H]1CCCn1cnnn1 | 0.078 |
| C[C@H]1C[C@H](S(N)(=O)=O)[C@H](F)[C@@H]1CCCn1cnnn1 | 0.115 |

**C15H19NO2S (±0.013 eV)**

| isomer | ΔH relative to the lowest isomer listed (eV) |
| --- | --- |
| O=[N+]([O-])c1cccc(CC[C@]23CCC[C@H]2CSC3)c1 | 0.000 |
| O=[N+]([O-])c1cccc(CC[C@]23CCC[C@@H]2CSC3)c1 | 0.251 |

**C9H14O2 (±0.009 eV)**

| isomer | ΔH relative to the lowest isomer listed (eV) |
| --- | --- |
| C=C[C@H]1CC[C@@H](C(=O)OC)C1 | 0.000 |
| C=C[C@H]1CC[C@H](C(=O)OC)C1 | 0.002 |

**C7H14N2O (±0.009 eV)**

| isomer | ΔH relative to the lowest isomer listed (eV) |
| --- | --- |
| C[C@H]1CCCN[C@@H]1C(N)=O | 0.000 |
| C[C@H]1CCCN[C@H]1C(N)=O | 0.053 |

**C16H22O3 (±0.013 eV)**

| isomer | ΔH relative to the lowest isomer listed (eV) |
| --- | --- |
| C=C(C)[C@]1(O)c2cc(OC)ccc2CC[C@H]1OCC | 0.000 |
| C=C(C)[C@]1(O)c2cc(OC)ccc2CC[C@@H]1OCC | 0.145 |